## Geometry, computed (gas phase, Å, at the energy minimum)

12
C2H6O3S
O -1.7755 0.9983 0.5269
H 1.0651 1.0696 1.0368
O 1.5169 -0.9006 0.8582
C 0.5953 0.0986 1.1726
S -0.8417 -0.0049 0.1110
O -1.2128 -1.3942 0.0994
H 0.1845 0.0259 2.1834
C -0.2220 0.4073 -1.4876
H -1.0428 0.2357 -2.1796
H 0.0712 1.4529 -1.4952
H 1.0476 -1.7417 0.8904
H 0.6142 -0.2469 -1.7163

Structure: CS(=O)(=O)CO